# Conformers of C=C[C@@H]1CCC[C@H]1C(F)(F)F, computed (gas phase, atoms numbered as in the SMILES, hydrogens last, ±0.4 kJ/mol)

conformer: shape | relative energy (kJ/mol)
- 1: C1-C2-C3-C4 -5°; C6-C7-C8-F9 -66° | 0.00
- 2: C1-C2-C3-C4 -1°; C6-C7-C8-F9 -57° | 3.18
- 3: C1-C2-C3-C4 103°; C6-C7-C8-F9 62° | 3.36
- 4: C1-C2-C3-C4 131°; C6-C7-C8-F9 -58° | 5.27